Isomers (computed, gas phase, 298.15 K):

C7H6F3O4P (±0.7 kcal/mol)

isomer	ΔH relative to the lowest isomer listed (kcal/mol)
O=P(O)(O)Oc1cccc(C(F)(F)F)c1	0.3
O=P(O)(O)Oc1ccc(C(F)(F)F)cc1	0.0

C13H13N3O2 (±0.8 kcal/mol)

isomer	ΔH relative to the lowest isomer listed (kcal/mol)
CN(C)c1ncccc1-c1ccc([N+](=O)[O-])cc1	77.9
CN(C)[C@H]1C(=O)NC(=O)[C@@H]1c1ccc(C#N)cc1	5.2
CC(C)c1nccc(-c2ccc([N+](=O)[O-])cc2)n1	64.9
COc1ccc(-c2nccc(NC(C)=O)n2)cc1	0.0

C11H20N3O2P (±0.3 kcal/mol)

isomer	ΔH relative to the lowest isomer listed (kcal/mol)
CCc1cnc(O)c(C[C@H](O)[P@](C)CNC)n1	0.0
CCc1cnc(O)c(C[C@H](O)[P@@](C)CNC)n1	2.7